One bond to hydrogen stretched or pressed: calculated positions (nm) and forces (kJ/mol/nm, ±9); atoms in the order of the SMILES, hydrogens last

molecule	bond	relaxed length (nm)	length (nm)	force on H, away from its neighbour (kJ/mol/nm)	energy above the relaxed shape (kJ/mol)
CC/C=C\C=C/c1ccc(F)cc1	C1–H16	0.1088	0.1002	3587	14.4

## CC/C=C\C=C/c1ccc(F)cc1

C1: at (-0.4422, -0.0862, 0.0621); force (2923, -1635, -383)
C2: at (-0.3519, -0.0112, -0.0357); force (62, -45, -18)
C3: at (-0.2240, -0.0847, -0.0607); force (22, 28, -12)
C4: at (-0.1008, -0.0484, -0.0210); force (-34, 0, -8)
C5: at (-0.0697, 0.0686, 0.0595); force (-35, -5, 2)
C6: at (0.0533, 0.1168, 0.0859); force (21, 7, -1)
C7: at (0.1810, 0.0701, 0.0302); force (31, 10, 31)
C8: at (0.2951, 0.0700, 0.1115); force (-23, -9, -59)
C9: at (0.4182, 0.0281, 0.0629); force (-14, 4, 29)
C10: at (0.4267, -0.0125, -0.0690); force (-25, 24, -6)
F11: at (0.5456, -0.0523, -0.1171); force (18, -14, -9)
C12: at (0.3173, -0.0113, -0.1535); force (16, -19, 7)
C13: at (0.1947, 0.0303, -0.1032); force (-22, 19, 9)
H14: at (-0.3944, -0.0950, 0.1595); force (66, -38, -6)
H15: at (-0.4630, -0.1870, 0.0262); force (70, -25, -7)
H16: at (-0.5297, -0.0389, 0.0740); force (-3124, 1713, 413)
H17: at (-0.4045, 0.0008, -0.1307); force (1, -1, 8)
H18: at (-0.3322, 0.0893, 0.0015); force (0, 8, 6)
H19: at (-0.2335, -0.1780, -0.1153); force (0, 3, 6)
H20: at (-0.0180, -0.1130, -0.0472); force (12, -10, -3)
H21: at (-0.1529, 0.1186, 0.1077); force (7, -5, -4)
H22: at (0.0607, 0.1984, 0.1568); force (6, -1, 0)
H23: at (0.2868, 0.1025, 0.2143); force (0, 6, 15)
H24: at (0.5064, 0.0270, 0.1253); force (10, -3, 2)
H25: at (0.3289, -0.0413, -0.2565); force (3, -4, -15)
H26: at (0.1092, 0.0349, -0.1690); force (5, -6, -1)